**Computed conformers of C1CC[C@H]2SCCC[C@H]2NC1 (isolated molecules, atoms numbered as in the SMILES, hydrogens last, ±0.1 kcal/mol)**

conformer,shape,relative energy (kcal/mol)
1,C3 on C4 equatorial; N10 on C9 axial,0.00
2,C3 on C4 axial; N10 on C9 equatorial,0.11
3,differs in other angles,2.32
4,differs in other angles,3.59
5,differs in other angles,5.84